Computed heats of reaction (isolated molecules, 298.15 K, ±0.03 eV):

| reaction | ΔH (eV) |
| --- | --- |
| Cc1oncc1CO + nitric acid, O[N+](=O)[O-] = Cc1onc([N+](=O)[O-])c1CO + water, O | -1.054 |
| Cc1onnc1C(C)C + chlorine, ClCl = Cc1onnc1C(C)(C)Cl + hydrogen chloride, Cl | -1.312 |
| Cc1onnc1C(C)C + chlorine, ClCl = Cc1onnc1C(C)CCl + hydrogen chloride, Cl | -1.257 |
| Cc1onnc1[N+](=O)[O-] + 3 hydrogen, [H][H] = Cc1onnc1N + 2 water, O | -5.011 |
| Cc1onnc1[N+](=O)[O-] + chlorine, ClCl = O=[N+]([O-])c1nnoc1CCl + hydrogen chloride, Cl | -0.928 |
| Cc1sccc1F + nitric acid, O[N+](=O)[O-] = Cc1sc([N+](=O)[O-])cc1F + water, O | -1.133 |
| Cc1sccc1F + nitric acid, O[N+](=O)[O-] = Cc1scc([N+](=O)[O-])c1F + water, O | -1.049 |
| Cc1sccc1[N+](=O)[O-] + nitric acid, O[N+](=O)[O-] = Cc1scc([N+](=O)[O-])c1[N+](=O)[O-] + water, O | -0.835 |
| Cc1sccc1[N+](=O)[O-] + nitric acid, O[N+](=O)[O-] = Cc1sc([N+](=O)[O-])cc1[N+](=O)[O-] + water, O | -1.049 |
| Cc1scnc1C=NO + nitric acid, O[N+](=O)[O-] = Cc1sc([N+](=O)[O-])nc1C=NO + water, O | -1.038 |